## Acidities, calculated (gas phase, 298.15 K, ±0.02 eV)

### NS(=O)(=O)C1CCCCC2OCCC21

| ion formed | atom | deprotonation enthalpy (eV) |
| --- | --- | --- |
| [NH-]S(=O)(=O)C1CCCCC2OCCC21 | N | 14.776 |
| NS(=O)(=O)[C-]1CCCCC2OCCC12 | C | 15.825 |

### NS(=O)(=O)C1CCCCO1

| ion formed | atom | deprotonation enthalpy (eV) |
| --- | --- | --- |
| [NH-]S(=O)(=O)C1CCCCO1 | N | 14.905 |
| NS(=O)(=O)[C-]1CCCCO1 | C | 16.172 |